Reaction thermochemistry (calculated, gas phase, 298.15 K, ±0.03 eV)

reaction: ΔH (eV), ΔG (eV)
CN(C)c1ccccc1C(=O)O + O[N+](=O)[O-] (nitric acid) → CN(C)c1cccc([N+](=O)[O-])c1C(=O)O + O (water): -0.945, -0.887
CN(C)c1ccccc1C(=O)O + CO (methanol) → COC(=O)c1ccccc1N(C)C + O (water): -0.021, 0.019
CN(C)c1ccccc1C(=O)O + ClCl (chlorine) → CN(CCl)c1ccccc1C(=O)O + Cl (hydrogen chloride): -1.282, -1.269
CN(C)c1ccccc1C(=O)O + ClCl (chlorine) → CN(C)c1cc(Cl)ccc1C(=O)O + Cl (hydrogen chloride): -1.261, -1.241
CN(C)c1ccccc1C(C)(C)C + ClCl (chlorine) → CN(C)c1c(Cl)cccc1C(C)(C)C + Cl (hydrogen chloride): -1.166, -1.146
CN(C)c1ccccc1C(C)(C)C + O[N+](=O)[O-] (nitric acid) → CN(C)c1c([N+](=O)[O-])cccc1C(C)(C)C + O (water): -1.056, -0.995
CN(C)c1ccccc1C(C)(C)C + C (methane) → CC (ethane) + CC(C)c1ccccc1N(C)C: 0.043, -0.035
CN(C)c1ccccc1C(C)(C)C + O[N+](=O)[O-] (nitric acid) → CN(C)c1cc([N+](=O)[O-])ccc1C(C)(C)C + O (water): -1.369, -1.307
CN(C)c1ccccc1C(F)(F)F + ClCl (chlorine) → CN(C)c1cccc(Cl)c1C(F)(F)F + Cl (hydrogen chloride): -0.993, -0.950
CN(C)c1ccccc1C(F)(F)F + ClCl (chlorine) → CN(C)c1ccc(Cl)cc1C(F)(F)F + Cl (hydrogen chloride): -1.233, -1.217
CN(C)c1ccccc1C(F)(F)F + ClCl (chlorine) → CN(CCl)c1ccccc1C(F)(F)F + Cl (hydrogen chloride): -1.487, -1.461
CN(C)c1ccccc1C(F)(F)F + O[N+](=O)[O-] (nitric acid) → CN(C)c1ccc([N+](=O)[O-])cc1C(F)(F)F + O (water): -1.277, -1.209
CN(C)c1ccccc1CN + ClCl (chlorine) → CN(C)c1cccc(Cl)c1CN + Cl (hydrogen chloride): -1.309, -1.260
CN(C)c1ccccc1CN + ClCl (chlorine) → CN(C)c1ccc(Cl)cc1CN + Cl (hydrogen chloride): -1.280, -1.262
CN(C)c1ccccc1CN + ClCl (chlorine) → CN(CCl)c1ccccc1CN + Cl (hydrogen chloride): -1.492, -1.460
CN(C)c1ccccc1CN + ClCl (chlorine) → CN(C)c1ccccc1C(N)Cl + Cl (hydrogen chloride): -1.506, -1.476
CN(C)c1ccccc1CO + ClCl (chlorine) → CN(CCl)c1ccccc1CO + Cl (hydrogen chloride): -1.412, -1.394
CN(C)c1ccccc1CO + ClCl (chlorine) → CN(C)c1c(Cl)cccc1CO + Cl (hydrogen chloride): -1.150, -1.148
CN(C)c1ccccc1CO + O[N+](=O)[O-] (nitric acid) → CN(C)c1c(CO)cccc1[N+](=O)[O-] + O (water): -1.095, -1.038
CN(C)c1ccccc1CO + O[N+](=O)[O-] (nitric acid) → CN(C)c1cc([N+](=O)[O-])ccc1CO + O (water): -1.340, -1.282
CN(C)c1ccccc1F + O[N+](=O)[O-] (nitric acid) → CN(C)c1c(F)cccc1[N+](=O)[O-] + O (water): -1.111, -1.058
CN(C)c1ccccc1F + ClCl (chlorine) → CN(C)c1c(F)cccc1Cl + Cl (hydrogen chloride): -1.218, -1.189
CN(C)c1ccccc1F + O[N+](=O)[O-] (nitric acid) → CN(C)c1cccc([N+](=O)[O-])c1F + O (water): -1.018, -0.962
CN(C)c1ccccc1F + ClCl (chlorine) → CN(C)c1ccc(Cl)cc1F + Cl (hydrogen chloride): -1.231, -1.211